Bonds broken and formed, computed (isolated molecules, 298.15 K, bond dissociation enthalpies in kJ/mol, ±2 kJ/mol):

C#CCC(=O)NCCc1ccccc1 + OO (hydrogen peroxide) → C#CCC(=O)NO + OCCc1ccccc1 ((2-hydroxyethyl)benzene): ΔH -72.1 kJ/mol
  broken: N-C in C#CCC(=O)NCCc1ccccc1 421.5, O-O in OO (hydrogen peroxide) 209.5
  formed: N-O in C#CCC(=O)NO 302.6, C-O in OCCc1ccccc1 ((2-hydroxyethyl)benzene) 400.5

CC(=O)OCC(=N)CN + F (hydrogen fluoride) → CC(=O)F + N=C(CN)CO: ΔH 22.8 kJ/mol
  broken: C-O in CC(=O)OCC(=N)CN 416.1, F-H in F (hydrogen fluoride) 570.3
  formed: C-F in CC(=O)F 509.2, O-H in N=C(CN)CO 454.4

C=Cc1[nH]ccc1Cl + N (ammonia) → Nc1[nH]ccc1Cl + C=C (ethylene): ΔH 53.5 kJ/mol
  broken: C-C in C=Cc1[nH]ccc1Cl 533.7, N-H in N (ammonia) 448.6
  formed: C-N in Nc1[nH]ccc1Cl 466.7, C-H in C=C (ethylene) 462.1

COc1ccc(-c2ccc(CF)s2)cc1 + C (methane) → CF (fluoromethane) + COc1ccc(-c2ccc(C)s2)cc1: ΔH 16.2 kJ/mol
  broken: F-C in COc1ccc(-c2ccc(CF)s2)cc1 395.7, C-H in C (methane) 438.0
  formed: F-C in CF (fluoromethane) 461.5, C-H in COc1ccc(-c2ccc(C)s2)cc1 356.0